Calculated positions (Å), displacements from the relaxed shape (Å), forces (eV/Å, ±0.009) and work on the way back, half of force times distance (eV), a distorted molecule. Atoms in the order of the SMILES, hydrogens last

**C[Si](C)(C)C[C@@H](O)S**

Positions:
C1 1.202 -1.553 0.373
Si2 0.110 -0.679 -0.560
C3 1.164 0.646 -1.492
C4 -0.934 -1.415 -1.860
C5 -0.909 0.440 0.443
C6 -0.418 0.833 1.723
O7 0.727 1.722 1.499
S8 -1.447 1.876 2.830
H9 1.770 -2.301 -0.277
H10 1.769 -1.113 1.075
H11 0.509 -2.277 0.845
H12 1.789 1.149 -0.822
H13 0.714 1.384 -2.216
H14 1.716 0.041 -2.417
H15 -0.403 -1.998 -2.499
H16 -1.516 -2.226 -1.270
H17 -1.627 -0.826 -2.374
H18 -1.428 1.316 -0.067
H19 -1.886 -0.270 0.803
H20 -0.151 -0.109 2.305
H21 1.004 2.223 2.172
H22 -1.943 2.839 1.888

Displacements:
C1 0.049 0.110 0.005
Si2 -0.008 -0.182 0.101
C3 -0.047 -0.016 0.137
C4 0.017 0.061 -0.017
C5 0.134 -0.027 -0.036
C6 -0.015 -0.087 -0.051
O7 -0.032 0.067 0.055
S8 0.065 0.002 -0.033
H9 -0.036 -0.039 -0.009
H10 -0.016 -0.003 0.010
H11 -0.023 0.074 -0.099
H12 -0.067 -0.079 0.137
H13 0.100 0.010 -0.015
H14 -0.121 -0.070 -0.083
H15 -0.065 0.058 0.036
H16 0.084 -0.055 0.039
H17 -0.041 -0.009 0.064
H18 -0.007 -0.028 -0.013
H19 0.022 -0.115 0.084
H20 -0.006 -0.162 -0.086
H21 -0.069 0.138 -0.072
H22 -0.105 0.050 -0.055

Forces:
C1 0.207 -6.645 -0.806
Si2 -0.713 6.090 -4.700
C3 -0.475 -2.262 -4.375
C4 -1.620 -2.304 3.793
C5 -5.858 -1.187 0.059
C6 2.403 2.104 2.948
O7 -1.158 -4.217 -5.116
S8 -1.424 0.544 -0.753
H9 -0.211 1.272 0.775
H10 1.986 1.598 2.182
H11 0.336 0.029 0.630
H12 1.379 0.642 0.650
H13 -0.357 -0.410 1.307
H14 -0.380 1.146 2.623
H15 1.766 -1.445 -2.197
H16 0.270 1.104 -0.935
H17 -0.854 1.143 -0.511
H18 0.923 -1.174 0.199
H19 2.097 1.631 -1.033
H20 -0.114 1.377 -0.157
H21 0.905 2.455 4.379
H22 0.893 -1.492 1.040

Work:
C1 0.362
Si2 0.789
C3 0.270
C4 0.116
C5 0.378
C6 0.185
O7 0.263
S8 0.033
H9 0.024
H10 0.007
H11 0.034
H12 0.027
H13 0.030
H14 0.126
H15 0.139
H16 0.037
H17 0.004
H18 -0.012
H19 0.114
H20 0.104
H21 0.019
H22 0.113

Sum of the work: 3.164 eV. Energy above the relaxed shape: 3.218 eV